# Electron affinities of radicals, calculated (isolated molecules, 298.15 K, ±2 kJ/mol)

| radical | anion | electron affinity (kJ/mol) |
| --- | --- | --- |
| CN(C)N1CCC(C(C)(C)C)[CH]C1=O | CN(C)N1CCC(C(C)(C)C)[CH-]C1=O | 154 |
| CN(C)C1[CH]C(=O)NCC1 | CN(C)C1[CH-]C(=O)NCC1 | 157 |
| CN(C)N1CC[C](C(N)=O)CC1=O | CN(C)N1CC[C-](C(N)=O)CC1=O | 164 |
| CN(C)N1CCC(C(=O)O)[CH]C1=O | CN(C)N1CCC(C(=O)O)[CH-]C1=O | 178 |
| CN(C)N1CC[C](C(=O)O)CC1=O | CN(C)N1CC[C-](C(=O)O)CC1=O | 190 |
| CN(C)N1CC[C](C=O)CC1=O | CN(C)N1CC[C-](C=O)CC1=O | 195 |
| CN(C)N1CCC(C=O)[CH]C1=O | CN(C)N1CCC(C=O)[CH-]C1=O | 195 |
| CN(C)N1CCC(C(N)=O)[CH]C1=O | CN(C)N1CCC(C(N)=O)[CH-]C1=O | 198 |
| CN(C)N1CCC(O)[CH]C1=O | CN(C)N1CCC(O)[CH-]C1=O | 200 |
| CN(C)N1CCC([O])CC1=O | CN(C)N1CCC([O-])CC1=O | 237 |
| CN(C)C1CC[N]C(=O)C1 | CN(C)C1CC[N-]C(=O)C1 | 238 |
| CN(C)N1CCC(C([NH])=O)CC1=O | CN(C)N1CCC(C([NH-])=O)CC1=O | 316 |
| CN(C)N1CCC(C([O])=O)CC1=O | CN(C)N1CCC(C(=O)[O-])CC1=O | 370 |